## Conformers (calculated, isolated molecules, atoms numbered as in the SMILES, hydrogens last, ±0.004 eV)

### CN(C)C(=O)CCc1ccccc1

conformer	shape	relative energy (eV)
1	C1-N2-C4-O5 6°; N2-C4-C6-C7 107°; C4-C6-C7-C8 -62°; C6-C7-C8-C9 -89°	0.000
2	C1-N2-C4-O5 -167°; N2-C4-C6-C7 163°; C4-C6-C7-C8 -77°; C6-C7-C8-C9 93°	0.050
3	C1-N2-C4-O5 -6°; N2-C4-C6-C7 179°; C4-C6-C7-C8 179°; C6-C7-C8-C9 -89°	0.053

### CC(C)(C)CO[SiH2]c1ccc(F)cc1

conformer	shape	relative energy (eV)
1	C1-C2-C5-O6 180°; C2-C5-O6-Si7 -163°; C5-O6-Si7-C8 56°; O6-Si7-C8-C9 46°	0.000
2	C1-C2-C5-O6 60°; C2-C5-O6-Si7 139°; C5-O6-Si7-C8 -60°; O6-Si7-C8-C9 104°	0.004
3	C1-C2-C5-O6 59°; C2-C5-O6-Si7 174°; C5-O6-Si7-C8 56°; O6-Si7-C8-C9 58°	0.008
4	C1-C2-C5-O6 61°; C2-C5-O6-Si7 -177°; C5-O6-Si7-C8 177°; O6-Si7-C8-C9 -22°	0.033
5	C1-C2-C5-O6 179°; C2-C5-O6-Si7 115°; C5-O6-Si7-C8 49°; O6-Si7-C8-C9 67°	0.039

### CN(C)[C@@H]1C[C@@H]1/C=C/C(C)(C)C

conformer	shape	relative energy (eV)
1	C1-N2-C4-C5 154°; C5-C6-C7-C8 144°; C7-C8-C9-C10 -1°	0.000
2	C1-N2-C4-C5 153°; C5-C6-C7-C8 -4°; C7-C8-C9-C10 119°	0.094
3	C1-N2-C4-C5 -83°; C5-C6-C7-C8 10°; C7-C8-C9-C10 -2°	0.096

### CN(C)[C@@H]1C[C@@H]1/C=C\C(C)(C)C

conformer	shape	relative energy (eV)
1	C1-N2-C4-C5 154°; C5-C6-C7-C8 143°; C7-C8-C9-C10 62°	0.000
2	C1-N2-C4-C5 -84°; C5-C6-C7-C8 154°; C7-C8-C9-C10 177°	0.000
3	C1-N2-C4-C5 -82°; C5-C6-C7-C8 141°; C7-C8-C9-C10 0°	0.032
4	C1-N2-C4-C5 -83°; C5-C6-C7-C8 146°; C7-C8-C9-C10 3°	0.032
5	C1-N2-C4-C5 154°; C5-C6-C7-C8 149°; C7-C8-C9-C10 117°	0.033

### CN(C)[C@@H]1C[C@H]1/C=C/C(C)(C)C

conformer	shape	relative energy (eV)
1	C1-N2-C4-C5 -83°; C5-C6-C7-C8 -146°; C7-C8-C9-C10 121°	0.000
2	C1-N2-C4-C5 153°; C5-C6-C7-C8 -19°; C7-C8-C9-C10 121°	0.036
3	C1-N2-C4-C5 -84°; C5-C6-C7-C8 98°; C7-C8-C9-C10 122°	0.051

### NCc1cccc(NC(=O)CCO)c1

conformer	shape	relative energy (eV)
1	H15-N1-C2-C3 175°; N1-C2-C3-C4 148°; C6-C7-N8-C9 2°; C7-N8-C9-O10 -3°; N8-C9-C11-C12 168°; hydrogen bond O13-H···O10 2.06 Å	0.000
2	H15-N1-C2-C3 -60°; N1-C2-C3-C4 -102°; C6-C7-N8-C9 174°; C7-N8-C9-O10 3°; N8-C9-C11-C12 -165°; hydrogen bond O13-H···O10 2.07 Å	0.017
3	H15-N1-C2-C3 -57°; N1-C2-C3-C4 93°; C6-C7-N8-C9 -172°; C7-N8-C9-O10 -3°; N8-C9-C11-C12 170°; hydrogen bond O13-H···O10 2.09 Å	0.017
4	H15-N1-C2-C3 67°; N1-C2-C3-C4 40°; C6-C7-N8-C9 -176°; C7-N8-C9-O10 -2°; N8-C9-C11-C12 171°; hydrogen bond O13-H···O10 2.09 Å	0.018
5	H15-N1-C2-C3 66°; N1-C2-C3-C4 40°; C6-C7-N8-C9 5°; C7-N8-C9-O10 -3°; N8-C9-C11-C12 168°; hydrogen bond O13-H···O10 2.07 Å	0.032